Relaxed molecules: computed positions (Å); atoms in the order of the SMILES, hydrogens last

## N#CCC(=O)CCN

Positions:
N1 2.002 -0.824 -2.287
C2 1.863 -0.208 -1.318
C3 1.636 0.576 -0.109
C4 0.272 1.270 -0.091
O5 0.193 2.408 0.302
C6 -0.928 0.476 -0.543
C7 -1.000 -0.895 0.118
N8 -0.834 -0.743 1.562
H9 1.662 -0.088 0.757
H10 2.408 1.332 0.002
H11 -1.810 1.071 -0.310
H12 -0.877 0.355 -1.628
H13 -0.193 -1.529 -0.249
H14 -1.937 -1.374 -0.177
H15 -1.587 -0.186 1.947
H16 -0.870 -1.642 2.024

Bonds of each atom but hydrogen, with their lengths:
N1: C2 1.157
C2: N1 1.157, C3 1.459
C3: C2 1.459, C4 1.531, H9 1.092, H10 1.086
C4: C3 1.531, O5 1.207, C6 1.508
O5: C4 1.207
C6: C4 1.508, C7 1.524, H11 1.089, H12 1.093
C7: C6 1.524, N8 1.461, H13 1.090, H14 1.093
N8: C7 1.461, H15 1.013, H16 1.011

## C[S@](=O)C(=O)Cc1ccco1

Positions:
C1 -1.845 0.914 1.301
S2 -0.296 1.192 2.182
O3 0.513 2.160 1.402
C4 0.340 -0.521 1.821
O5 -0.176 -1.452 2.371
C6 1.482 -0.569 0.834
C7 0.922 -0.491 -0.542
C8 0.747 0.528 -1.422
C9 0.066 -0.034 -2.551
C10 -0.124 -1.343 -2.262
O11 0.387 -1.644 -1.037
H12 -2.350 0.067 1.761
H13 -1.626 0.731 0.251
H14 -2.432 1.820 1.418
H15 2.022 -1.501 0.984
H16 2.133 0.287 0.996
H17 1.045 1.548 -1.260
H18 -0.235 0.469 -3.452
H19 -0.572 -2.161 -2.795

Bonds of each atom but hydrogen, with their lengths:
C1: S2 1.804, H12 1.088, H13 1.088, H14 1.086
S2: C1 1.804, O3 1.483, C4 1.863
O3: S2 1.483
C4: S2 1.863, O5 1.198, C6 1.510
O5: C4 1.198
C6: C4 1.510, C7 1.488, H15 1.088, H16 1.088
C7: C6 1.488, C8 1.358, O11 1.364
C8: C7 1.358, C9 1.433, H17 1.075
C9: C8 1.433, C10 1.354, H18 1.075
C10: C9 1.354, O11 1.361, H19 1.074
O11: C7 1.364, C10 1.361

## C=CCc1ccc(C(F)(F)F)cc1

Positions:
C1 -1.758 2.492 -0.201
C2 -0.592 2.950 -0.655
C3 0.677 2.149 -0.788
C4 0.547 0.718 -0.352
C5 0.778 0.355 0.973
C6 0.624 -0.961 1.389
C7 0.232 -1.930 0.473
C8 0.113 -3.360 0.903
F9 -0.810 -4.022 0.196
F10 -0.220 -3.470 2.195
F11 1.269 -4.024 0.745
C12 -0.002 -1.586 -0.853
C13 0.155 -0.267 -1.258
H14 -2.618 3.142 -0.141
H15 -1.881 1.467 0.118
H16 -0.517 3.986 -0.964
H17 1.004 2.187 -1.829
H18 1.462 2.639 -0.207
H19 1.076 1.110 1.687
H20 0.804 -1.233 2.419
H21 -0.309 -2.341 -1.562
H22 -0.034 0.003 -2.289

Bonds of each atom but hydrogen, with their lengths:
C1: C2 1.332, H14 1.080, H15 1.081
C2: C1 1.332, C3 1.507, H16 1.084
C3: C2 1.507, C4 1.502, H17 1.092, H18 1.093
C4: C3 1.502, C5 1.393, C13 1.395
C5: C4 1.393, C6 1.389, H19 1.081
C6: C5 1.389, C7 1.390, H20 1.080
C7: C6 1.390, C8 1.498, C12 1.390
C8: C7 1.498, F9 1.338, F10 1.339, F11 1.342
F9: C8 1.338
F10: C8 1.339
F11: C8 1.342
C12: C7 1.390, C13 1.389, H21 1.080
C13: C4 1.395, C12 1.389, H22 1.082

## FC(F)(F)/C=C/[C@H]1C[C@H]1Cc1ccccc1

Positions:
F1 2.993 -0.948 -2.495
C2 3.079 0.284 -1.966
F3 2.323 1.088 -2.724
F4 4.353 0.676 -2.126
C5 2.676 0.287 -0.536
C6 1.672 1.032 -0.077
C7 1.234 1.042 1.322
C8 0.637 2.309 1.903
C9 -0.241 1.125 1.669
C10 -1.313 1.141 0.602
C11 -1.632 -0.244 0.103
C12 -1.125 -0.711 -1.109
C13 -1.383 -2.009 -1.535
C14 -2.156 -2.860 -0.754
C15 -2.674 -2.403 0.454
C16 -2.413 -1.105 0.876
H17 3.249 -0.372 0.100
H18 1.145 1.674 -0.771
H19 1.834 0.444 1.993
H20 0.908 2.573 2.914
H21 0.531 3.145 1.224
H22 -0.509 0.554 2.548
H23 -2.212 1.595 1.026
H24 -1.008 1.776 -0.230
H25 -0.523 -0.056 -1.725
H26 -0.979 -2.354 -2.477
H27 -2.359 -3.868 -1.086
H28 -3.284 -3.055 1.063
H29 -2.822 -0.754 1.815

Bonds of each atom but hydrogen, with their lengths:
F1: C2 1.344
C2: F1 1.344, F3 1.339, F4 1.343, C5 1.486
F3: C2 1.339
F4: C2 1.343
C5: C2 1.486, C6 1.332, H17 1.080
C6: C5 1.332, C7 1.466, H18 1.082
C7: C6 1.466, C8 1.516, C9 1.518, H19 1.081
C8: C7 1.516, C9 1.492, H20 1.079, H21 1.082
C9: C7 1.518, C8 1.492, C10 1.513, H22 1.082
C10: C9 1.513, C11 1.506, H23 1.093, H24 1.090
C11: C10 1.506, C12 1.394, C16 1.396
C12: C11 1.394, C13 1.390, H25 1.082
C13: C12 1.390, C14 1.390, H26 1.081
C14: C13 1.390, C15 1.392, H27 1.081
C15: C14 1.392, C16 1.390, H28 1.081
C16: C11 1.396, C15 1.390, H29 1.083